Calculated electron affinities of radicals (isolated molecules, 298.15 K, ±0.5 kcal/mol)

| radical | anion | electron affinity (kcal/mol) |
| --- | --- | --- |
| CC(=O)[CH]c1cnc[nH]1 | CC(=O)[CH-]c1cnc[nH]1 | 48.2 |
| [CH2]C(=O)Nc1cnc[nH]1 | [CH2-]C(=O)Nc1cnc[nH]1 | 51.4 |
| [CH2]C(=O)Oc1cnc[nH]1 | [CH2-]C(=O)Oc1cnc[nH]1 | 58.9 |
| [CH2]C(=O)Cc1cnc[nH]1 | [CH2-]C(=O)Cc1cnc[nH]1 | 59.2 |
| CC(=O)[N]c1cnc[nH]1 | CC(=O)[N-]c1cnc[nH]1 | 59.4 |
| C=CCC1=CN=C[N]1 | C=CCc1cnc[n-]1 | 59.4 |
| CC(=O)NC1=CN=C[N]1 | CC(=O)Nc1cnc[n-]1 | 60.0 |
| CC#CC1=CN=C[N]1 | CC#Cc1cnc[n-]1 | 62.2 |
| CC(=O)OC1=CN=C[N]1 | CC(=O)Oc1cnc[n-]1 | 65.8 |
| CC(=O)CC1=CN=C[N]1 | CC(=O)Cc1cnc[n-]1 | 66.4 |
| C#CC1=CN=C[N]1 | C#Cc1cnc[n-]1 | 67.1 |
| [C]#Cc1cnc[nH]1 | [C-]#Cc1cnc[nH]1 | 71.8 |